## Electron affinities of radicals, calculated (isolated molecules, 298.15 K, from a machine-learned potential, ±1.8 kJ/mol)

{"radical": "COC(=O)[CH]F", "anion": "COC(=O)[CH-]F", "electron_affinity_kj_per_mol": 153}
{"radical": "CO[CH]C(=O)CF", "anion": "CO[CH-]C(=O)CF", "electron_affinity_kj_per_mol": 167}
{"radical": "COCC(=O)[CH]F", "anion": "COCC(=O)[CH-]F", "electron_affinity_kj_per_mol": 191}
{"radical": "COC(=O)[CH][SiH3]", "anion": "COC(=O)[CH-][SiH3]", "electron_affinity_kj_per_mol": 222}
{"radical": "CO[CH]C(=O)C(=O)O", "anion": "CO[CH-]C(=O)C(=O)O", "electron_affinity_kj_per_mol": 237}